Proton affinities (computed, gas phase, 298.15 K, ±0.6 kcal/mol)

**O=C(Nc1c[nH]cn1)N(C1CCCOC1)C(F)(F)F**

| ion formed | atom | proton affinity (kcal/mol) |
| --- | --- | --- |
| [OH+]=C(Nc1c[nH]cn1)N(C1CCCOC1)C(F)(F)F | O | 228.4 |
| O=C(Nc1c[nH]c[nH+]1)N(C1CCCOC1)C(F)(F)F | N | 225.4 |

**CC(C)(C)C1CC(=O)N(C2CC2)C1**

| ion formed | atom | proton affinity (kcal/mol) |
| --- | --- | --- |
| CC(C)(C)C1CC(=[OH+])N(C2CC2)C1 | O | 222.5 |